**Calculated geometry and vibrations of C=CCN/C=C\S, C5H9NS (gas phase, Å, at the energy minimum)**

16
C=CCN/C=C\S
H 0.399 1.318 -0.121
H 0.637 -0.501 1.531
C -1.247 0.198 -0.328
C 1.329 -1.218 1.112
H 2.262 -2.014 -0.585
H -3.043 0.470 0.734
H 1.820 -1.895 1.795
H 1.722 0.148 -1.772
C -2.044 0.830 0.552
H -1.614 -0.686 -0.836
C 0.937 -0.378 -1.225
S -1.479 2.222 1.475
H -1.663 3.170 0.544
C 1.566 -1.277 -0.197
N 0.005 0.599 -0.712
H 0.413 -0.987 -1.967

Frequencies (harmonic, cm-1): 47, 94, 138, 146, 194, 300, 327, 428, 552, 578, 651, 688, 720, 775, 905, 928, 944, 968, 970, 1020, 1050, 1120, 1199, 1248, 1318, 1338, 1366, 1399, 1454, 1474, 1486, 1680, 1697, 2655, 3034, 3072, 3145, 3156, 3167, 3223, 3243, 3553
Zero-point energy: 343.6 kJ/mol
Entropy at 298.15 K (vibrations below 60 cm^-1 counted as 60): 382.3 J/(mol K)
Rotational constants (GHz): 4.202, 1.115, 1.012